Computed electron affinities of radicals (gas phase, 298.15 K, ±0.03 eV)

| radical | anion | electron affinity (eV) |
| --- | --- | --- |
| [C]#Cn1cnnc1N=Cn1nccn1 | [C-]#Cn1cnnc1N=Cn1nccn1 | 3.690 |
| [C]#Cn1nc([Si](C)(C)CC=C)c(SC)c1C#N | [C-]#Cn1nc([Si](C)(C)CC=C)c(SC)c1C#N | 3.719 |
| [C]#Cn1cnnn1 | [C-]#Cn1cnnn1 | 4.051 |